# Calculated bond lengths and angles (gas phase, atoms numbered as in the SMILES, hydrogens last)

## C#CCC(=O)Nc1cccc(C=O)c1

bond	length (Å)
C1#C2	1.205
C2-C3	1.457
C3-C4	1.530
C4=O5	1.214
C4-N6	1.360
N6-C7	1.404
C7:C8	1.400
C8:C9	1.390
C9:C10	1.389
C10:C11	1.392
C11-C12	1.478
C12=O13	1.210
C11:C14	1.390
C14:C7	1.391
C1-H15	1.062
C3-H16	1.090
C3-H17	1.090
N6-H18	1.008
C8-H19	1.077
C9-H20	1.080
C10-H21	1.082
C12-H22	1.104
C14-H23	1.083

angle	value (degrees)
C1-C2-C3	177.4
C2-C3-C4	116.2
C3-C4-O5	119.5
C3-C4-N6	115.1
O5-C4-N6	125.4
C4-N6-C7	128.3
N6-C7-C8	123.3
N6-C7-C14	116.9
C8-C7-C14	119.8
C7-C8-C9	119.5
C8-C9-C10	120.9
C9-C10-C11	119.3
C10-C11-C12	119.7
C10-C11-C14	120.4

## C#CCC(=O)Nc1cccc(Cl)c1

bond	length (Å)
C1#C2	1.205
C2-C3	1.458
C3-C4	1.530
C4=O5	1.214
C4-N6	1.360
N6-C7	1.404
C7:C8	1.395
C8:C9	1.391
C9:C10	1.388
C10:C11	1.388
C11-Cl12	1.731
C11:C13	1.384
C13:C7	1.397
C1-H14	1.062
C3-H15	1.090
C3-H16	1.089
N6-H17	1.008
C8-H18	1.076
C9-H19	1.081
C10-H20	1.079
C13-H21	1.082

angle	value (degrees)
C1-C2-C3	177.7
C2-C3-C4	116.3
C3-C4-O5	119.4
C3-C4-N6	115.1
O5-C4-N6	125.5
C4-N6-C7	128.2
N6-C7-C8	123.5
N6-C7-C13	116.4
C8-C7-C13	120.1
C7-C8-C9	118.9
C8-C9-C10	121.8
C9-C10-C11	118.2
C10-C11-Cl12	119.6
C10-C11-C13	121.5